# Calculated reaction energies (gas phase, 298.15 K, ±2 to 5 kJ/mol)

reaction	heat of reaction (kJ/mol)	ΔG (kJ/mol)
CC(C)c1nccc(CO)n1 + chlorine, ClCl = CC(C)c1nc(Cl)cc(CO)n1 + hydrogen chloride, Cl	-129.1	-126.7
CC(C)c1nccc(CO)n1 = CC(C)c1nccc(C=O)n1 + hydrogen, [H][H]	80.8	45.1
COCC(=O)CCc1ccccc1 + methane, C = ethylbenzene, CCc1ccccc1 + COCC(C)=O	14.4	-1.5
COCC(=O)CCc1ccccc1 + hydrogen cyanide, C#N = COCC(O)(C#N)CCc1ccccc1	-54.6	-9.5
C=CC1CCN(Br)CC1 + water, O = CC(O)C1CCN(Br)CC1	-48.1	-0.8
C=CC1CCN(Br)CC1 + hydrogen bromide, Br = BrCCC1CCN(Br)CC1	-66.9	-19.2
CC(C)(CC(C#N)=Cc1cccc(OC(F)(F)F)c1)c1nnns1 + water, O = CC(C)(CC(C#N)C(O)c1cccc(OC(F)(F)F)c1)c1nnns1	-19.1	28.0
CC(C)(CC(C#N)=Cc1cccc(OC(F)(F)F)c1)c1nnns1 + hydrogen chloride, Cl = CC(C)(CC(Cl)(C#N)Cc1cccc(OC(F)(F)F)c1)c1nnns1	-16.4	30.3
CC(CF)C(=O)O + methylamine, CN = CNC(=O)C(C)CF + water, O	-31.1	-27.8
CC(CF)C(=O)O = CCCF + carbon dioxide, O=C=O	-29.0	-73.2
Nc1ccc(CCN=O)cc1 + chlorine, ClCl = Nc1ccc(CCN=O)c(Cl)c1 + hydrogen chloride, Cl	-126.7	-122.9
Nc1ccc(CCN=O)cc1 + methane, C = CCN=O + Cc1ccc(N)cc1	10.5	0.1